Conformers of C=C[C@@H](C[C@@H](C=C)C(C)(C)C)OC(C)=O, computed (gas phase, atoms numbered as in the SMILES, hydrogens last, ±0.1 kcal/mol)

conformer	shape	relative energy (kcal/mol)
1	C1-C2-C3-C4 121°; C2-C3-C4-C5 179°; C3-C4-C5-C6 68°; C4-C5-C6-C7 -111°; C4-C5-C8-C9 67°	0.00
2	C1-C2-C3-C4 -123°; C2-C3-C4-C5 -67°; C3-C4-C5-C6 102°; C4-C5-C6-C7 -122°; C4-C5-C8-C9 -177°	0.59
3	C1-C2-C3-C4 -117°; C2-C3-C4-C5 -81°; C3-C4-C5-C6 76°; C4-C5-C6-C7 -126°; C4-C5-C8-C9 -55°	0.80
4	C1-C2-C3-C4 11°; C2-C3-C4-C5 -108°; C3-C4-C5-C6 59°; C4-C5-C6-C7 -114°; C4-C5-C8-C9 -60°	1.43
5	C1-C2-C3-C4 -107°; C2-C3-C4-C5 -73°; C3-C4-C5-C6 78°; C4-C5-C6-C7 -128°; C4-C5-C8-C9 -178°	1.58